Electron affinities of radicals, computed (gas phase, 298.15 K, machine-learned potential, ±0.6 kcal/mol)

radical	anion	electron affinity (kcal/mol)
COc1nc2ccc(C[O])cc2[nH]1	COc1nc2ccc(C[O-])cc2[nH]1	49.8
COC1=Nc2ccc(CO)cc2[N]1	COc1nc2ccc(CO)cc2[n-]1	71.4